# Proton affinities (computed, isolated molecules, 298.15 K, machine-learned potential, ±2 kJ/mol)

## C=CC(SC#N)c1ccc(C#N)cc1

{"ion_formed": "C=CC(SC#N)c1ccc(C#[NH+])cc1", "atom": "N", "proton_affinity_kj_per_mol": 811.8}
{"ion_formed": "C=CC(SC#[NH+])c1ccc(C#N)cc1", "atom": "N", "proton_affinity_kj_per_mol": 806.6}

## CC(=O)N1CCC(c2ccccc2)CC1=O

{"ion_formed": "CC(=O)N1CCC(c2ccccc2)CC1=[OH+]", "atom": "O", "proton_affinity_kj_per_mol": 910.7}
{"ion_formed": "CC(=[OH+])N1CCC(c2ccccc2)CC1=O", "atom": "O", "proton_affinity_kj_per_mol": 905.9}

## O=C(O)CC(=O)c1cccc([N+](=O)[O-])c1

{"ion_formed": "O=C(O)CC(=[OH+])c1cccc([N+](=O)[O-])c1", "atom": "O", "proton_affinity_kj_per_mol": 856.2}

## CC(=O)OC(N)CCCl

{"ion_formed": "CC(=O)OC([NH3+])CCCl", "atom": "N", "proton_affinity_kj_per_mol": 909.3}

## CC(=O)Nc1cccc(C2CC2)c1C#N

{"ion_formed": "CC(=[OH+])Nc1cccc(C2CC2)c1C#N", "atom": "O", "proton_affinity_kj_per_mol": 871.2}
{"ion_formed": "CC(=O)Nc1cccc(C2CC2)c1C#[NH+]", "atom": "N", "proton_affinity_kj_per_mol": 815.3}

## C#CCCN=C

{"ion_formed": "C#CCC[NH+]=C", "atom": "N", "proton_affinity_kj_per_mol": 914.5}

## CC(=O)NCC=CC(=O)CC(F)(F)F

{"ion_formed": "CC(=[OH+])NCC=CC(=O)CC(F)(F)F", "atom": "O", "proton_affinity_kj_per_mol": 909.1}
{"ion_formed": "CC(=O)NCC=CC(=[OH+])CC(F)(F)F", "atom": "O", "proton_affinity_kj_per_mol": 856.1}

## CS(=O)(=O)CON=O

{"ion_formed": "CS(=O)(=[OH+])CON=O", "atom": "O", "proton_affinity_kj_per_mol": 790.6}

## C=CCC=Cc1cccc(C#N)c1

{"ion_formed": "C=CCC=Cc1cccc(C#[NH+])c1", "atom": "N", "proton_affinity_kj_per_mol": 824.6}